# Electron affinities of radicals (computed, isolated molecules, 298.15 K, ±0.5 kcal/mol)

radical: anion | electron affinity (kcal/mol)
COC(=O)c1ccc([NH])cn1: COC(=O)c1ccc([NH-])cn1 | 57.1
[CH2]C(=O)Oc1ccc(C(=O)OC)cn1: [CH2-]C(=O)Oc1ccc(C(=O)OC)cn1 | 59.0
COC(=O)c1ccc([NH])nc1: COC(=O)c1ccc([NH-])nc1 | 61.2